Computed electron affinities of radicals (gas phase, 298.15 K, ±0.4 kcal/mol)

radical: anion; electron affinity (kcal/mol)
[NH]C(=O)C=CC=O: [NH-]C(=O)C=CC=O; 79.9